**Calculated bonds broken and formed (gas phase, 298.15 K, bond dissociation enthalpies in kcal/mol, machine-learned potential, ±0.4 kcal/mol)**

Cc1c[nH]c(Cl)n1 + [H][H] (hydrogen) -> Clc1ncc[nH]1 + C (methane)
Broken: C-C in Cc1c[nH]c(Cl)n1 110.4, H-H in [H][H] (hydrogen) 104.1
Formed: C-H in Clc1ncc[nH]1 118.1, C-H in C (methane) 104.7
ΔH = 214.5 - 222.8 = -8.3 kcal/mol